Enthalpies of isomers of C10H18N2O, computed (gas phase, 298.15 K, ±1 kJ/mol):

isomer                                ΔH relative to the lowest isomer listed (kJ/mol)
C=C[C@@H]1C[C@H](C(N)=O)CC[C@H]1CN    0
C=C[C@@H]1C[C@@H](C(N)=O)CC[C@H]1CN   3
C=C[C@@H]1C[C@@H](C(N)=O)CC[C@@H]1CN  4
C=C[C@@H]1C[C@H](C(N)=O)CC[C@@H]1CN   7